Interaction energies, calculated (isolated molecules, molecules kept rigid in the shapes that they have in contact, zero with the same shapes far apart, ±0.1 kcal/mol)

tetramethylammonium (C[N+](C)(C)C) and hydrogen peroxide (OO), C···O:

distance (Å): interaction energy (kcal/mol)
3.00: -7.7
3.20: -10.4
3.40: -11.1
3.60: -10.7
3.80: -9.9
4.10: -8.6
4.40: -7.4
4.90: -5.9
5.40: -4.7
6.40: -3.3
7.40: -2.4
9.40: -1.5

CC1CC1 and thiophene (c1ccsc1), C···S:

3.69: -1.3
3.89: -2.6
4.09: -2.9
4.29: -2.7
4.49: -2.3
4.79: -1.8
5.09: -1.3
5.59: -0.8
6.09: -0.5
7.09: -0.2
8.09: -0.1
10.09: 0.0

tetramethylammonium (C[N+](C)(C)C) and pyrrole (c1cc[nH]c1), C···C:

3.21: -8.1
3.41: -11.1
3.61: -11.8
3.81: -11.4
4.01: -10.5
4.31: -8.9
4.61: -7.4
5.11: -5.5
5.61: -4.2
6.61: -2.5
7.61: -1.6
9.61: -0.9

O=C(O)OCCl and hydrogen cyanide (C#N), H···N:

1.49: -2.0
1.69: -6.4
1.89: -7.3
2.09: -6.8
2.29: -5.9
2.59: -4.5
2.89: -3.3
3.39: -2.1
3.89: -1.4
4.89: -0.7
5.89: -0.4
7.89: -0.2

CC(=O)NCP and hydrogen fluoride (F), O···H:

1.22: -2.0
1.42: -11.5
1.62: -13.4
1.82: -12.5
2.02: -10.7
2.32: -8.0
2.62: -5.8
3.12: -3.5
3.62: -2.2
4.62: -1.0
5.62: -0.5
7.62: -0.2

O=C(CBr)NO and ethanol (CCO), H···O:

1.31: -5.0
1.51: -12.8
1.71: -14.5
1.91: -13.6
2.11: -11.8
2.41: -9.0
2.71: -6.5
3.21: -3.7
3.71: -2.1
4.71: -0.7
5.71: -0.3
7.71: 0.0